## Conformers (computed, isolated molecules, atoms numbered as in the SMILES, hydrogens last, ±0.1 kcal/mol)

### CC(=O)O[C@@H](C)CC(F)F

conformer: shape | energy above the lowest (kcal/mol)
1: C1-C2-O4-C5 -179°; C2-O4-C5-C6 80°; O4-C5-C7-C8 63°; C5-C7-C8-F9 63° | 0.00
2: C1-C2-O4-C5 176°; C2-O4-C5-C6 146°; O4-C5-C7-C8 62°; C5-C7-C8-F9 167° | 0.47
3: C1-C2-O4-C5 -179°; C2-O4-C5-C6 81°; O4-C5-C7-C8 -59°; C5-C7-C8-F9 169° | 1.23
4: C1-C2-O4-C5 -179°; C2-O4-C5-C6 153°; O4-C5-C7-C8 -58°; C5-C7-C8-F9 169° | 1.24
5: C1-C2-O4-C5 -180°; C2-O4-C5-C6 81°; O4-C5-C7-C8 177°; C5-C7-C8-F9 -59° | 1.38

### CC(=O)O[C@@H](C)CC(N)=O

1: C1-C2-O4-C5 -179°; C2-O4-C5-C6 163°; O4-C5-C7-C8 145°; C5-C7-C8-N9 -77°; C7-C8-N9-H20 9°; hydrogen bond N9-H···O3 2.21 Å | 0.00
2: C1-C2-O4-C5 -175°; C2-O4-C5-C6 123°; O4-C5-C7-C8 65°; C5-C7-C8-N9 25°; C7-C8-N9-H20 -20°; hydrogen bond N9-H···O3 2.07 Å | 0.76
3: C1-C2-O4-C5 -179°; C2-O4-C5-C6 81°; O4-C5-C7-C8 -71°; C5-C7-C8-N9 66°; C7-C8-N9-H20 -173° | 1.23
4: C1-C2-O4-C5 178°; C2-O4-C5-C6 81°; O4-C5-C7-C8 65°; C5-C7-C8-N9 -140°; C7-C8-N9-H20 177° | 1.40
5: C1-C2-O4-C5 -178°; C2-O4-C5-C6 160°; O4-C5-C7-C8 173°; C5-C7-C8-N9 170°; C7-C8-N9-H20 12° | 1.58

### CC(=O)O[C@@H](C)CC1CC1

1: C1-C2-O4-C5 -180°; C2-O4-C5-C6 82°; O4-C5-C7-C8 63°; C5-C7-C8-C9 153° | 0.00
2: C1-C2-O4-C5 179°; C2-O4-C5-C6 156°; O4-C5-C7-C8 173°; C5-C7-C8-C9 -79° | 0.08
3: C1-C2-O4-C5 177°; C2-O4-C5-C6 140°; O4-C5-C7-C8 62°; C5-C7-C8-C9 -89° | 0.09
4: C1-C2-O4-C5 -180°; C2-O4-C5-C6 85°; O4-C5-C7-C8 67°; C5-C7-C8-C9 -157° | 0.42
5: C1-C2-O4-C5 180°; C2-O4-C5-C6 155°; O4-C5-C7-C8 174°; C5-C7-C8-C9 161° | 0.52